## Bond strengths of CP(C)N1CC1C1CC1, calculated (gas phase, 298.15 K, from a machine-learned potential, ±2 kJ/mol)

bond: radicals formed | bond dissociation enthalpy (kJ/mol)
C-H: CP(C)N1CC1C1[CH]C1 + [H] | 456
C-H: CP(C)N1CC1[C]1CC1 + [H] | 444
C-C: CP(C)N1[CH]C1 + [CH]1CC1 | 440
C-H: CP(C)N1[CH]C1C1CC1 + [H] | 434
C-H: CP(C)N1C[C]1C1CC1 + [H] | 428
C-H: [CH2]P(C)N1CC1C1CC1 + [H] | 419
N-P: C[P]C + C1CC1C1C[N]1 | 308
C-P: [CH3] + C[P]N1CC1C1CC1 | 303